Calculated bond lengths and angles (gas phase, atoms numbered as in the SMILES, hydrogens last):

**OCC[C@H]1CCN[C@H]2CCCC[C@@H]12**

bond	length (Å)
O1-C2	1.420
C2-C3	1.518
C3-C4	1.527
C4-C5	1.529
C5-C6	1.520
C6-N7	1.457
N7-C8	1.460
C8-C9	1.524
C9-C10	1.524
C10-C11	1.523
C11-C12	1.526
C12-C13	1.530
C13-C4	1.537
C13-C8	1.534

angle	value (degrees)
O1-C2-C3	112.5
C2-C3-C4	113.2
C3-C4-C5	112.5
C3-C4-C13	112.4
C5-C4-C13	110.8
C4-C5-C6	110.7
C5-C6-N7	109.6
C6-N7-C8	111.6
N7-C8-C9	110.0
N7-C8-C13	109.0
C9-C8-C13	111.6
C8-C9-C10	112.3
C9-C10-C11	110.3
C10-C11-C12	111.0

**OCC[C@H]1CCN[C@@H]2CCCC[C@@H]12**

bond	length (Å)
O1-C2	1.421
C2-C3	1.520
C3-C4	1.534
C4-C5	1.533
C5-C6	1.520
C6-N7	1.457
N7-C8	1.459
C8-C9	1.522
C9-C10	1.524
C10-C11	1.525
C11-C12	1.525
C12-C13	1.526
C13-C4	1.539
C13-C8	1.530

angle	value (degrees)
O1-C2-C3	113.1
C2-C3-C4	114.4
C3-C4-C5	113.4
C3-C4-C13	113.0
C5-C4-C13	108.3
C4-C5-C6	111.5
C5-C6-N7	108.8
C6-N7-C8	112.7
N7-C8-C9	109.3
N7-C8-C13	109.4
C9-C8-C13	110.6
C8-C9-C10	111.9
C9-C10-C11	110.8
C10-C11-C12	110.4

**OCC[C@H]1CCNC[C@H](B(O)O)[C@@H]1F**

bond	length (Å)
O1-C2	1.421
C2-C3	1.519
C3-C4	1.532
C4-C5	1.535
C5-C6	1.520
C6-N7	1.458
N7-C8	1.463
C8-C9	1.531
C9-B10	1.589
B10-O11	1.363
B10-O12	1.364
C9-C13	1.529
C13-F14	1.411
C13-C4	1.532

angle	value (degrees)
O1-C2-C3	111.9
C2-C3-C4	113.7
C3-C4-C5	110.5
C3-C4-C13	110.5
C5-C4-C13	108.9
C4-C5-C6	116.6
C5-C6-N7	113.2
C6-N7-C8	112.1
N7-C8-C9	113.1
C8-C9-B10	111.5
C8-C9-C13	113.3
B10-C9-C13	108.8
C9-B10-O11	118.4
C9-B10-O12	124.0

**OCC[C@H]1CCNC[C@@H](B(O)O)[C@H]1F**

bond	length (Å)
O1-C2	1.421
C2-C3	1.519
C3-C4	1.531
C4-C5	1.533
C5-C6	1.524
C6-N7	1.457
N7-C8	1.461
C8-C9	1.536
C9-B10	1.591
B10-O11	1.364
B10-O12	1.360
C9-C13	1.518
C13-F14	1.424
C13-C4	1.524

angle	value (degrees)
O1-C2-C3	112.9
C2-C3-C4	113.8
C3-C4-C5	111.5
C3-C4-C13	109.8
C5-C4-C13	111.3
C4-C5-C6	114.7
C5-C6-N7	111.9
C6-N7-C8	115.1
N7-C8-C9	111.5
C8-C9-B10	110.3
C8-C9-C13	115.5
B10-C9-C13	113.7
C9-B10-O11	116.5
C9-B10-O12	125.2

**OCC[C@H]1CCNC[C@@H]1COc1ccc(C#Cc2ccccc2)o1**

bond	length (Å)
O1-C2	1.421
C2-C3	1.520
C3-C4	1.528
C4-C5	1.531
C5-C6	1.523
C6-N7	1.458
N7-C8	1.455
C8-C9	1.535
C9-C10	1.519
C10-O11	1.448
O11-C12	1.329
C12:C13	1.358
C13:C14	1.428
C14:C15	1.362
C15-C16	1.407
C16#C17	1.214
C17-C18	1.428
C18:C19	1.400
C19:C20	1.389
C20:C21	1.391
C21:C22	1.392
C22:C23	1.387
C15:O24	1.379
C9-C4	1.535
O24:C12	1.357
C23:C18	1.401

angle	value (degrees)
O1-C2-C3	112.0
C2-C3-C4	113.0
C3-C4-C5	110.7
C3-C4-C9	112.5
C5-C4-C9	110.1
C4-C5-C6	112.3
C5-C6-N7	113.2
C6-N7-C8	110.7
N7-C8-C9	115.0
C8-C9-C10	109.3
C8-C9-C4	111.2
C10-C9-C4	113.6
C9-C10-O11	110.5
C10-O11-C12	116.7